# Computed bond strengths (gas phase, 298.15 K, ±0.02 eV)

## COC(=O)CNC(=O)C(N)Br

bond: radicals formed, bond dissociation enthalpy (eV)
N-H: COC(=O)C[N]C(=O)C(N)Br + [H], 4.813
N-H: COC(=O)CNC(=O)C([NH])Br + [H], 4.523
C-O: C[O] + NC(Br)C(=O)NC[C]=O, 4.451
C-N: COC(=O)C[NH] + NC(Br)[C]=O, 4.356
C-H: [CH2]OC(=O)CNC(=O)C(N)Br + [H], 4.342
C-N: [CH2]C(=O)OC + [NH]C(=O)C(N)Br, 4.051
C-O: [CH3] + NC(Br)C(=O)NCC([O])=O, 3.945
C-C: CO[C]=O + [CH2]NC(=O)C(N)Br, 3.794
C-H: COC(=O)CNC(=O)[C](N)Br + [H], 3.788
C-C: COC(=O)CN[C]=O + N[CH]Br, 3.704
C-N: COC(=O)CNC(=O)[CH]Br + [NH2], 3.699
C-H: COC(=O)[CH]NC(=O)C(N)Br + [H], 3.693
C-Br: COC(=O)CNC(=O)[CH]N + [Br], 2.606

## COC(=O)CNC(=O)C(N)C#N

N-H: COC(=O)C[N]C(=O)C(N)C#N + [H], 4.795
N-H: COC(=O)CNC(=O)C([NH])C#N + [H], 4.455
C-C: COC(=O)CNC(=O)[CH]N + [C]#N, 4.450
C-O: C[O] + N#CC(N)C(=O)NC[C]=O, 4.415
C-N: COC(=O)C[NH] + N#CC(N)[C]=O, 4.358
C-H: [CH2]OC(=O)CNC(=O)C(N)C#N + [H], 4.340
C-N: [CH2]C(=O)OC + N#CC(N)C([NH])=O, 4.115
C-O: [CH3] + N#CC(N)C(=O)NCC([O])=O, 3.907
C-C: CO[C]=O + [CH2]NC(=O)C(N)C#N, 3.771
C-H: COC(=O)[CH]NC(=O)C(N)C#N + [H], 3.692
C-H: COC(=O)CNC(=O)[C](N)C#N + [H], 3.479
C-N: COC(=O)CNC(=O)[CH]C#N + [NH2], 3.404
C-C: COC(=O)CN[C]=O + N#C[CH]N, 3.048